Reaction energies, calculated (gas phase, 298.15 K, ±0.03 eV)

reaction: type, heat of reaction (eV), Gibbs energy of reaction (eV)
- O=C(O)CC=Cc1cccc(CO)c1 + O (water) = O=C(O)CCC(O)c1cccc(CO)c1: addition of water to the C=C bond, -0.386, 0.139
- O=C(O)CC=Cc1cccc(CO)c1 + ClCl (chlorine) = O=C(O)CC=Cc1cc(CO)ccc1Cl + Cl (hydrogen chloride): chlorination of the aromatic ring, -1.279, -1.188
- O=C(O)CC=Cc1cccc(CO)c1 + Cl (hydrogen chloride) = O=C(O)CC(Cl)Cc1cccc(CO)c1: addition of hydrogen chloride to the C=C bond, -0.693, -0.106
- O=C(O)CC=Cc1cccc(CO)c1 + C (methane) = CC(=O)O (acetic acid) + CC=Cc1cccc(CO)c1: exchange of groups with methane, 0.060, -0.064
- O=C(O)CC=Cc1cccc(CO)c1 + BrBr (bromine) = O=C(O)CC(Br)C(Br)c1cccc(CO)c1: addition of bromine to the C=C bond, -1.212, -0.581
- O=C(O)CC=Cc1cccc(CO)c1 = O=Cc1cccc(C=CCC(=O)O)c1 + [H][H] (hydrogen): loss of hydrogen from the alcohol, 0.597, 0.237
- O=C(O)CC=Cc1cccc(CO)c1 + [H][H] (hydrogen) = O=C(O)CCCc1cccc(CO)c1: hydrogenation of the C=C bond, -1.214, -0.770
- O=C(O)CC=Cc1cccc(CO)c1 + ClCl (chlorine) = O=C(O)C(Cl)C=Cc1cccc(CO)c1 + Cl (hydrogen chloride): chlorination of a saturated carbon, -1.097, -1.065